Distorted molecules, calculated positions (bohr) and forces (hartree/bohr, ±0.00018). Atoms in the order of the SMILES, hydrogens last

**c1ccc(CN2CC2)cc1**

Energy above the relaxed shape: 0.1181 hartree

| atom | x (bohr) | y (bohr) | z (bohr) | Fx (hartree/bohr) | Fy (hartree/bohr) | Fz (hartree/bohr) |
| --- | --- | --- | --- | --- | --- | --- |
| C1 | 0.327 | 3.298 | 5.017 | -0.0491 | -0.0411 | 0.0258 |
| C2 | -1.368 | 0.956 | 4.866 | 0.1385 | 0.0811 | -0.0960 |
| C3 | -0.793 | -0.500 | 2.653 | -0.0787 | -0.0301 | 0.0533 |
| C4 | 0.897 | -0.049 | 0.774 | 0.0222 | 0.0896 | 0.0655 |
| C5 | 1.234 | -1.805 | -1.161 | 0.0117 | -0.0034 | -0.1277 |
| N6 | -1.240 | -2.605 | -2.371 | 0.0393 | 0.0021 | 0.1178 |
| C7 | -1.171 | -3.171 | -4.804 | -0.0079 | -0.0906 | -0.1255 |
| C8 | -2.420 | -0.815 | -3.956 | 0.1023 | -0.0016 | -0.0232 |
| C9 | 2.337 | 2.320 | 0.980 | -0.0598 | -0.0635 | 0.0538 |
| C10 | 2.204 | 3.824 | 3.114 | -0.0540 | -0.0057 | 0.0261 |
| H11 | -0.186 | 4.510 | 6.791 | 0.0227 | -0.0155 | -0.0401 |
| H12 | -2.664 | 0.594 | 6.187 | -0.0489 | -0.0168 | 0.0453 |
| H13 | -2.180 | -2.116 | 2.477 | 0.0248 | 0.0112 | -0.0052 |
| H14 | 2.524 | -3.387 | -0.851 | -0.0117 | -0.0041 | 0.0069 |
| H15 | 2.260 | -0.710 | -2.908 | -0.0136 | -0.0206 | 0.0362 |
| H16 | 0.643 | -3.111 | -6.105 | -0.0343 | 0.0043 | 0.0329 |
| H17 | -2.486 | -5.027 | -5.392 | 0.0360 | 0.0514 | 0.0114 |
| H18 | -4.233 | -0.781 | -4.054 | -0.1135 | 0.0090 | 0.0029 |
| H19 | -1.323 | 0.760 | -4.553 | 0.0029 | 0.0181 | 0.0024 |
| H20 | 3.627 | 2.527 | -0.355 | 0.0566 | 0.0207 | -0.0597 |
| H21 | 3.066 | 5.637 | 3.277 | 0.0144 | 0.0055 | -0.0030 |

**O=C[C@H]1CC[C@@H](CF)C1=O**

Energy above the relaxed shape: 0.4197 hartree

| atom | x (bohr) | y (bohr) | z (bohr) | Fx (hartree/bohr) | Fy (hartree/bohr) | Fz (hartree/bohr) |
| --- | --- | --- | --- | --- | --- | --- |
| O1 | 5.508 | -0.947 | -0.133 | 0.0609 | -0.1120 | 0.0469 |
| C2 | 4.132 | 0.468 | -0.888 | -0.0375 | 0.2162 | -0.0745 |
| C3 | 1.514 | 0.467 | -2.595 | 0.1141 | -0.0881 | -0.0027 |
| C4 | 0.811 | -2.149 | -1.979 | -0.0764 | -0.0860 | -0.0525 |
| C5 | -0.678 | -2.525 | 0.657 | -0.1795 | 0.0830 | -0.2659 |
| C6 | -2.389 | 0.132 | 0.435 | 0.4883 | 0.0457 | 0.2794 |
| C7 | -2.723 | 1.520 | 3.265 | 0.0175 | -0.0348 | -0.1567 |
| F8 | -0.718 | 1.340 | 4.528 | 0.0908 | 0.0120 | 0.0546 |
| C9 | 0.029 | 1.953 | -1.350 | -0.2472 | 0.2104 | 0.1613 |
| O10 | -0.733 | 4.570 | -0.851 | 0.0739 | -0.1377 | -0.0501 |
| H11 | 4.717 | 2.814 | -0.984 | -0.0102 | -0.0505 | 0.0125 |
| H12 | 2.079 | 1.011 | -4.429 | 0.0106 | 0.0009 | -0.0216 |
| H13 | -0.655 | -2.782 | -3.735 | 0.0384 | 0.0064 | 0.0491 |
| H14 | 2.488 | -3.324 | -2.060 | -0.0030 | -0.0086 | -0.0051 |
| H15 | 0.341 | -2.476 | 1.945 | 0.1677 | 0.0052 | 0.2196 |
| H16 | -2.076 | -3.929 | 0.600 | -0.0050 | -0.0303 | -0.0017 |
| H17 | -3.660 | 0.034 | -0.381 | -0.3884 | -0.0310 | -0.2521 |
| H18 | -3.536 | 3.157 | 2.806 | -0.0137 | 0.0811 | -0.0040 |
| H19 | -3.971 | 0.395 | 3.886 | -0.1014 | -0.0819 | 0.0634 |

**C=CC[C@H](C=C)S/C=C/C(F)F**

Energy above the relaxed shape: 0.0504 hartree

| atom | x (bohr) | y (bohr) | z (bohr) | Fx (hartree/bohr) | Fy (hartree/bohr) | Fz (hartree/bohr) |
| --- | --- | --- | --- | --- | --- | --- |
| C1 | 5.390 | 4.598 | -3.852 | -0.0005 | 0.0000 | 0.0002 |
| C2 | 3.057 | 3.656 | -3.869 | -0.0006 | 0.0002 | 0.0002 |
| C3 | 2.438 | 0.922 | -3.484 | 0.0003 | -0.0005 | -0.0009 |
| C4 | 0.691 | 0.525 | -1.210 | 0.0002 | 0.0009 | 0.0015 |
| C5 | 1.918 | 1.220 | 1.230 | -0.0001 | -0.0001 | -0.0002 |
| C6 | 0.893 | 2.775 | 2.924 | 0.0000 | 0.0001 | 0.0005 |
| S7 | -0.166 | -2.824 | -1.239 | -0.0016 | -0.0013 | 0.0018 |
| C8 | -2.341 | -2.911 | 1.229 | 0.0020 | 0.0052 | -0.0006 |
| C9 | -3.994 | -4.786 | 1.548 | -0.0241 | -0.0080 | 0.0008 |
| C10 | -5.760 | -4.882 | 3.736 | -0.0265 | 0.0096 | -0.0120 |
| F11 | -5.683 | -2.710 | 5.101 | -0.0144 | -0.0184 | -0.0147 |
| F12 | -8.881 | -5.372 | 2.646 | 0.0823 | 0.0142 | 0.0286 |
| H13 | 5.731 | 6.589 | -4.148 | 0.0001 | -0.0001 | -0.0001 |
| H14 | 7.014 | 3.397 | -3.543 | 0.0003 | -0.0001 | 0.0000 |
| H15 | 1.466 | 4.913 | -4.176 | 0.0003 | -0.0001 | 0.0000 |
| H16 | 4.173 | -0.162 | -3.210 | -0.0002 | 0.0000 | 0.0000 |
| H17 | 1.498 | 0.171 | -5.163 | 0.0002 | 0.0002 | 0.0002 |
| H18 | -1.044 | 1.611 | -1.467 | 0.0001 | -0.0002 | -0.0001 |
| H19 | 3.739 | 0.351 | 1.589 | 0.0001 | 0.0000 | 0.0000 |
| H20 | -0.925 | 3.653 | 2.595 | 0.0001 | 0.0000 | -0.0001 |
| H21 | 1.851 | 3.219 | 4.672 | -0.0002 | -0.0001 | -0.0004 |
| H22 | -2.241 | -1.371 | 2.573 | -0.0002 | 0.0009 | -0.0008 |
| H23 | -4.130 | -6.355 | 0.241 | 0.0003 | 0.0003 | 0.0011 |
| H24 | -5.398 | -6.441 | 5.032 | -0.0178 | -0.0027 | -0.0051 |

**C/N=C(/Cc1ccccc1)C[S@](C)=O**

Energy above the relaxed shape: 0.3062 hartree

| atom | x (bohr) | y (bohr) | z (bohr) | Fx (hartree/bohr) | Fy (hartree/bohr) | Fz (hartree/bohr) |
| --- | --- | --- | --- | --- | --- | --- |
| C1 | -0.463 | 3.710 | 5.027 | 0.1373 | 0.0125 | 0.0309 |
| N2 | 1.446 | 2.429 | 3.264 | -0.0250 | 0.0863 | 0.0497 |
| C3 | 0.583 | 0.834 | 1.819 | -0.0104 | -0.0526 | -0.0394 |
| C4 | 2.330 | -0.282 | 0.039 | -0.0165 | 0.0049 | -0.0870 |
| C5 | 1.242 | -0.104 | -3.150 | 0.1054 | 0.2008 | 0.2043 |
| C6 | 0.511 | -2.154 | -3.937 | -0.1017 | -0.0421 | -0.1929 |
| C7 | -0.592 | -1.960 | -6.490 | 0.0450 | 0.0295 | 0.0140 |
| C8 | -0.340 | 0.450 | -7.669 | -0.0608 | -0.1547 | -0.0270 |
| C9 | 0.422 | 2.350 | -6.492 | 0.0988 | 0.2428 | 0.0582 |
| C10 | 1.409 | 2.470 | -4.064 | -0.0332 | -0.0861 | -0.0228 |
| C11 | -1.789 | -0.525 | 1.800 | -0.1151 | 0.0497 | -0.0057 |
| S12 | -1.861 | -3.373 | 3.330 | -0.1156 | 0.0032 | -0.0053 |
| C13 | -0.717 | -2.784 | 6.260 | 0.1378 | 0.0779 | -0.1618 |
| O14 | -0.294 | -4.976 | 1.930 | 0.0763 | -0.0734 | -0.0435 |
| H15 | 0.503 | 3.094 | 6.864 | -0.0115 | 0.0235 | -0.0131 |
| H16 | -0.463 | 5.805 | 4.931 | 0.0032 | -0.0180 | -0.0053 |
| H17 | -2.130 | 2.961 | 5.318 | -0.0931 | -0.0374 | -0.0076 |
| H18 | 2.690 | -2.232 | 0.180 | 0.0063 | -0.0220 | 0.0120 |
| H19 | 3.873 | 0.911 | 0.059 | 0.0431 | 0.0136 | 0.0004 |
| H20 | 0.671 | -3.844 | -3.308 | 0.0104 | -0.1050 | 0.0579 |
| H21 | -0.771 | -3.583 | -7.639 | -0.0149 | -0.0155 | -0.0075 |
| H22 | -0.916 | 0.833 | -9.452 | -0.0183 | -0.0057 | -0.0579 |
| H23 | 0.897 | 4.475 | -7.532 | -0.0259 | -0.0631 | 0.0168 |
| H24 | 2.173 | 4.108 | -3.165 | 0.0018 | -0.0007 | 0.0071 |
| H25 | -3.713 | 0.362 | 2.653 | 0.0486 | -0.0038 | -0.0070 |
| H26 | -2.702 | -0.831 | -0.131 | 0.0263 | -0.0051 | 0.0201 |
| H27 | -1.932 | -1.841 | 6.967 | -0.1474 | 0.1291 | 0.1062 |
| H28 | -0.586 | -4.378 | 6.811 | 0.0225 | -0.2049 | 0.0883 |
| H29 | 1.036 | -1.964 | 5.789 | 0.0268 | 0.0164 | 0.0180 |

**S[C@H]1C=C(Cc2ccccc2)C1**

Energy above the relaxed shape: 0.1972 hartree

| atom | x (bohr) | y (bohr) | z (bohr) | Fx (hartree/bohr) | Fy (hartree/bohr) | Fz (hartree/bohr) |
| --- | --- | --- | --- | --- | --- | --- |
| S1 | -1.411 | -7.132 | -2.870 | 0.0075 | 0.0079 | 0.0028 |
| C2 | 1.626 | -5.223 | -2.706 | -0.0571 | 0.0084 | -0.0213 |
| C3 | 1.244 | -2.763 | -4.115 | 0.0368 | 0.0658 | 0.0939 |
| C4 | 1.833 | -1.324 | -1.591 | -0.0309 | -0.0574 | -0.1627 |
| C5 | 1.986 | 1.349 | -1.168 | 0.1936 | 0.0012 | -0.1472 |
| C6 | 0.612 | 2.467 | 0.523 | -0.1990 | 0.0244 | 0.1192 |
| C7 | 1.104 | 2.704 | 3.159 | -0.0330 | 0.0050 | -0.1089 |
| C8 | -0.609 | 3.721 | 4.585 | -0.0458 | 0.0088 | 0.0818 |
| C9 | -3.100 | 3.963 | 3.862 | -0.0607 | 0.0539 | 0.1255 |
| C10 | -4.014 | 3.398 | 1.672 | -0.0005 | -0.0365 | -0.1400 |
| C11 | -2.080 | 2.353 | -0.165 | 0.0051 | 0.0687 | 0.0844 |
| C12 | 1.955 | -3.729 | -0.245 | 0.0393 | -0.0060 | 0.0111 |
| H13 | -3.039 | -5.147 | -2.643 | 0.0106 | -0.0070 | -0.0006 |
| H14 | 3.002 | -6.492 | -3.511 | 0.0100 | -0.0033 | 0.0096 |
| H15 | 1.005 | -2.113 | -6.083 | -0.0006 | -0.0095 | 0.0136 |
| H16 | 1.971 | 2.570 | -3.112 | -0.0069 | -0.0372 | 0.0356 |
| H17 | 4.175 | 1.748 | -0.729 | -0.0335 | -0.0099 | -0.0034 |
| H18 | 2.886 | 2.529 | 3.495 | 0.1091 | -0.0131 | 0.0395 |
| H19 | -0.333 | 3.995 | 6.593 | 0.0091 | 0.0050 | -0.0011 |
| H20 | -4.637 | 4.753 | 5.500 | 0.0479 | -0.0195 | -0.0465 |
| H21 | -5.956 | 3.865 | 0.821 | 0.0306 | -0.0129 | 0.0246 |
| H22 | -2.630 | 2.533 | -2.024 | -0.0070 | -0.0127 | -0.0432 |
| H23 | 0.351 | -3.613 | 0.964 | -0.0067 | -0.0243 | 0.0232 |
| H24 | 3.862 | -4.091 | 0.568 | -0.0180 | 0.0004 | 0.0104 |

**O=C(F)/C=C\[C@H](O)c1ccco1**

Energy above the relaxed shape: 0.1653 hartree

| atom | x (bohr) | y (bohr) | z (bohr) | Fx (hartree/bohr) | Fy (hartree/bohr) | Fz (hartree/bohr) |
| --- | --- | --- | --- | --- | --- | --- |
| O1 | 2.673 | -5.498 | -0.063 | 0.0845 | 0.0042 | -0.0423 |
| C2 | 0.789 | -6.208 | 0.694 | -0.1251 | 0.0090 | 0.0675 |
| F3 | 0.132 | -8.607 | 1.150 | 0.0133 | -0.0114 | -0.0089 |
| C4 | -1.398 | -4.526 | 1.666 | 0.0635 | 0.0301 | -0.0377 |
| C5 | -1.252 | -2.001 | 1.284 | -0.0538 | -0.0093 | 0.0471 |
| C6 | 0.756 | -0.864 | -0.149 | 0.0055 | 0.1269 | 0.0457 |
| O7 | 3.048 | -0.629 | 0.919 | 0.0562 | -0.0172 | 0.0329 |
| C8 | 0.456 | 1.891 | -0.914 | -0.0965 | 0.0108 | 0.0117 |
| C9 | 1.418 | 4.222 | -0.482 | -0.0022 | -0.0030 | -0.0056 |
| C10 | -0.359 | 6.201 | -1.275 | 0.1840 | 0.1145 | 0.0759 |
| C11 | -2.214 | 5.089 | -1.840 | -0.3199 | -0.1676 | -0.1182 |
| O12 | -2.200 | 2.273 | -1.574 | 0.0483 | 0.0651 | -0.0205 |
| H13 | -2.693 | -5.120 | 2.955 | -0.0360 | -0.0303 | 0.0255 |
| H14 | -2.829 | -0.804 | 2.069 | 0.0214 | -0.0133 | -0.0080 |
| H15 | 0.634 | -1.852 | -1.646 | 0.0136 | -0.0698 | -0.1223 |
| H16 | 4.005 | -2.093 | 0.507 | 0.0072 | -0.0083 | 0.0039 |
| H17 | 2.972 | 4.721 | 0.573 | 0.0405 | 0.0001 | 0.0130 |
| H18 | -0.440 | 8.282 | -1.003 | 0.0184 | -0.0205 | -0.0069 |
| H19 | -4.427 | 5.593 | -3.022 | 0.0773 | -0.0100 | 0.0473 |